# Calculated geometry (gas phase, Å, at the energy minimum)

21
C7H10O4
H -1.072 2.476 2.441
C 0.747 -0.836 0.262
H 0.960 -1.336 1.203
H -0.767 -2.327 -0.068
C -0.564 -1.304 -0.392
H -0.435 -0.309 -2.316
H 0.519 1.201 -0.427
C 0.799 0.664 0.489
O 2.981 -1.271 -0.603
H -2.240 -0.667 0.922
C -0.394 2.335 1.606
C -1.768 -0.457 -0.048
H -0.868 2.691 0.687
C -0.208 -1.278 -1.876
H 0.521 2.906 1.783
H 1.812 0.966 0.769
C 1.798 -1.229 -0.765
O -0.118 0.951 1.519
O 1.208 -1.510 -1.948
O -2.212 0.390 -0.787
H -0.699 -2.058 -2.450
SMILES: COC[C@@H]1C(=O)OC[C@@H]1C=O

21
C7H10O4
C -1.334 1.603 -0.560
H -1.257 0.155 0.987
H 1.401 0.814 -0.301
H -0.088 -0.513 -1.748
H 1.219 3.110 0.422
C 0.390 2.461 0.686
O -2.283 1.582 -1.287
C 0.116 -2.986 -0.956
H -1.639 -1.073 -1.101
H 0.068 2.683 1.702
C 0.696 0.977 0.520
H 1.495 -0.741 1.662
O 0.047 -1.823 -0.158
C -0.622 -0.778 -0.826
H 0.664 -2.793 -1.882
O -0.689 2.740 -0.224
C 1.268 0.332 1.756
C -0.664 0.410 0.104
H 0.637 -3.744 -0.379
H -0.885 -3.347 -1.207
O 1.459 0.929 2.788
SMILES: COC[C@@H]1C(=O)OC[C@H]1C=O

23
C8H11NO3
H 1.288 -0.358 1.880
H 1.660 -3.010 -0.443
C 1.880 -2.141 0.169
H -1.569 -1.034 -1.056
C -1.053 0.966 -0.370
H -1.627 1.883 -0.231
C -0.354 0.641 0.954
C -2.029 -0.201 -0.525
C 0.753 2.266 -1.449
H 2.770 -1.639 -0.221
H 1.734 0.512 0.398
H -2.961 0.081 -1.007
C -1.372 -0.241 1.667
N 1.468 3.161 -1.296
H -0.188 1.530 1.561
O 0.754 -1.289 0.114
H 0.431 0.225 -1.747
O -1.355 -0.575 2.814
C 0.961 -0.110 0.865
O -2.342 -0.626 0.806
H -0.764 1.289 -2.485
C -0.157 1.130 -1.594
H 2.073 -2.460 1.196
SMILES: COC[C@@H]1C(=O)OC[C@@H]1CC#N

23
C8H11NO3
C -2.529 -0.893 -0.253
C 0.926 1.180 0.063
H -1.096 -0.493 -1.708
H 0.143 -3.165 0.990
C 0.124 0.133 0.798
H 0.913 3.449 -1.237
C 0.827 -0.310 2.069
N -3.505 -0.637 0.311
H 0.817 -1.414 -0.506
O 1.484 0.357 2.811
H -1.238 -2.218 1.592
H 0.294 2.719 -2.735
C -1.264 -1.217 -0.914
C 0.875 2.536 -1.836
H 1.894 2.253 -2.113
O 0.235 1.496 -1.126
O 0.624 -1.636 2.262
H 1.048 2.066 0.693
H -0.842 0.555 1.092
C -0.088 -1.183 0.060
C -0.213 -2.165 1.223
H 1.927 0.796 -0.171
H -1.357 -2.206 -1.364
SMILES: COC[C@@H]1C(=O)OC[C@H]1CC#N

24
C7H13NO3
H 1.095 -0.448 1.432
C 0.115 3.263 -0.639
H -1.673 -1.044 0.317
H -2.270 -1.147 2.550
O 0.348 -2.595 -0.931
C 0.427 -1.452 -1.645
H 0.556 1.230 -2.186
C 0.441 -0.845 0.656
H 0.451 3.979 0.105
H 1.908 -0.221 -0.783
H 0.034 -2.955 1.067
C 0.819 -0.309 -0.725
O 0.612 1.998 -0.263
H -0.832 -0.617 3.079
C 0.679 -2.339 0.450
O 0.203 -1.402 -2.821
H 0.492 3.557 -1.622
H -0.882 0.930 -1.210
H -0.979 3.261 -0.670
H -1.191 0.506 1.009
N -1.279 -1.163 2.353
H 1.722 -2.615 0.607
C 0.212 0.999 -1.174
C -1.008 -0.571 1.044
SMILES: COC[C@@H]1C(=O)OC[C@@H]1CN

19
C6H9FO3
C -0.432 0.880 -1.129
C 0.298 -0.470 0.929
O 2.303 -1.329 -1.086
H -0.621 0.310 -3.208
C 0.079 0.832 -2.555
H -1.508 1.005 -1.047
H 0.937 0.358 1.250
O -0.976 -0.374 1.522
C 0.095 -0.424 -0.565
F 0.169 1.946 -0.475
C 1.371 -0.636 -1.361
H -1.899 -0.270 3.316
H 0.792 -1.408 1.200
H -0.595 -1.222 -0.853
H 0.291 1.822 -2.947
C -0.887 -0.351 2.930
O 1.310 0.096 -2.502
H -0.300 0.505 3.271
H -0.428 -1.268 3.309
SMILES: COC[C@@H]1C(=O)OC[C@@H]1F